Electron affinities of radicals, computed (gas phase, 298.15 K, from a machine-learned potential, ±2 kJ/mol)

radical: anion | electron affinity (kJ/mol)
[NH]Cc1cccnc1C1CC1: [NH-]Cc1cccnc1C1CC1 | 118.9
[NH]Cc1cccnc1F: [NH-]Cc1cccnc1F | 128.8
[NH]Cc1cccnc1Br: [NH-]Cc1cccnc1Br | 141.9
[NH]c1cccnc1C(N)=O: [NH-]c1cccnc1C(N)=O | 220.6
NCc1cccnc1C[O]: NCc1cccnc1C[O-] | 239.9
NCc1cccnc1[O]: NCc1cccnc1[O-] | 277.4
[NH]C(=O)c1ncccc1C1CC1: [NH-]C(=O)c1ncccc1C1CC1 | 279.2
[NH]C(=O)c1ncccc1N: [NH-]C(=O)c1ncccc1N | 289.8
[NH]C(=O)c1ncccc1Cc1ccccc1: [NH-]C(=O)c1ncccc1Cc1ccccc1 | 297.1
[NH]C(=O)c1ncccc1Cl: [NH-]C(=O)c1ncccc1Cl | 303.2
[NH]C(=O)c1ncccc1Br: [NH-]C(=O)c1ncccc1Br | 304.8
[NH]C(=O)c1ncccc1[N+](=O)[O-]: [NH-]C(=O)c1ncccc1[N+](=O)[O-] | 321.5
NCc1cccnc1C([O])=O: NCc1cccnc1C(=O)[O-] | 367.8